Conformers of O=CC[C@](CO)(COC(F)(F)F)[C@]12CCO[C@@H](O)[C@@H]1COCO2 (computed, gas phase, atoms numbered as in the SMILES, hydrogens last, ±0.004 eV)

{"conformer": "1", "shape": "O1-C2-C3-C4 -69°; C2-C3-C4-C5 46°; C3-C4-C5-O6 47°; C4-C5-O6-H29 -82°; C3-C4-C7-O8 43°; hydrogen bond O6-H···O1 1.91 Å", "delta_e_ev": 0.000}
{"conformer": "2", "shape": "O1-C2-C3-C4 -72°; C2-C3-C4-C5 42°; C3-C4-C5-O6 51°; C4-C5-O6-H29 -81°; C3-C4-C7-O8 48°; hydrogen bond O6-H···O1 1.94 Å", "delta_e_ev": 0.109}
{"conformer": "3", "shape": "O1-C2-C3-C4 -69°; C2-C3-C4-C5 164°; C3-C4-C5-O6 50°; C4-C5-O6-H29 -84°; C3-C4-C7-O8 160°", "delta_e_ev": 0.193}
{"conformer": "4", "shape": "O1-C2-C3-C4 -73°; C2-C3-C4-C5 46°; C3-C4-C5-O6 45°; C4-C5-O6-H29 -80°; C3-C4-C7-O8 51°; hydrogen bond O6-H···O1 1.90 Å", "delta_e_ev": 0.201}
{"conformer": "5", "shape": "O1-C2-C3-C4 -66°; C2-C3-C4-C5 166°; C3-C4-C5-O6 175°; C4-C5-O6-H29 -71°; C3-C4-C7-O8 165°; hydrogen bond O6-H···O16 1.79 Å", "delta_e_ev": 0.240}